**Geometry, calculated (isolated molecules, Å, at the energy minimum)**

31
C8H18N3OP
C -1.343 -0.583 2.280
H 1.093 -2.597 0.286
C 1.222 0.346 -0.957
H -2.525 1.328 3.943
H 0.030 -3.092 1.609
H 0.986 0.607 1.202
H -3.044 -0.216 4.028
H 0.587 1.009 -4.155
H 2.063 1.045 -0.848
H 1.199 -1.241 -3.663
H -0.211 2.574 0.633
C 1.748 -0.517 -3.063
N -2.423 0.388 2.205
C 0.375 0.450 0.310
H -0.568 0.277 -2.098
H 1.231 -1.815 1.879
P -0.712 -1.020 0.592
H -1.520 1.552 0.032
C 0.539 -2.243 1.152
H -1.659 -1.525 2.759
H 2.788 -0.535 -3.387
C 1.138 0.905 -3.223
H 1.907 1.675 -3.177
N 1.614 -0.890 -1.614
H 2.495 -1.238 -1.265
C -0.449 1.746 -0.030
N -3.066 0.626 3.457
H -0.535 -0.163 2.886
C 0.294 0.949 -1.976
H -3.139 0.045 1.578
O -0.114 2.152 -1.375
SMILES: C[P@@](CNN)[C@@H]1CO[C@H]2CCN[C@@H]21

31
C14H15FO
F 4.598 -1.926 2.838
C -0.990 -0.809 -0.028
H -3.636 -0.883 -3.845
H 1.721 1.952 -0.338
H -1.112 3.079 -0.908
O -1.543 -1.615 -2.623
C -0.082 0.043 0.473
H 1.393 -2.105 -0.291
C 1.743 0.179 2.179
H -2.447 0.654 -0.639
H -4.446 -0.374 -2.336
C -2.273 -0.421 -0.681
H -3.122 -0.885 -0.165
H -0.792 -1.872 0.025
C -0.293 1.525 0.467
C 1.798 -1.614 0.584
H 3.342 0.182 3.634
H 0.952 3.370 0.511
H 3.452 -2.990 0.784
H 1.284 1.076 2.568
C 2.896 -0.309 2.782
H -0.904 1.913 1.274
C -0.414 2.257 -0.846
C 3.478 -1.452 2.266
C 0.813 2.429 0.000
C -2.361 -0.872 -2.129
C 2.954 -2.114 1.171
H -3.335 0.720 -3.145
C 1.166 -0.472 1.084
C -3.526 -0.330 -2.918
H -0.316 1.665 -1.745
SMILES: CC(=O)C/C=C(/c1ccc(F)cc1)C1CC1